# Calculated conformers (isolated molecules, atoms numbered as in the SMILES, hydrogens last, from a machine-learned potential, ±0.4 kJ/mol)

## O=C1CC[C@H](c2ccncc2)N1

conformer: shape | energy above the lowest (kJ/mol)
1: C4-C5-C6-C7 -75° | 0.0
2: C4-C5-C6-C7 -93° | 0.1
3: C4-C5-C6-C7 0° | 11.5

## C#C[C@H]1CCN(C#C)C(=O)C1

1: differs in other angles | 0.0
2: differs in other angles | 0.5
3: differs in other angles | 11.2
4: differs in other angles | 14.4

## C#C[C@H]1CCN(C(F)(F)F)C(=O)C1

1: C5-N6-C7-F8 -27° | 0.0
2: C5-N6-C7-F8 -90° | 1.0
3: C5-N6-C7-F8 -34° | 10.2
4: C5-N6-C7-F8 -86° | 13.3

## C#C[C@H]1CCN(C2CC2)C(=O)C1

1: C5-N6-C7-C8 -66° | 0.0
2: C5-N6-C7-C8 135° | 0.1
3: C5-N6-C7-C8 126° | 2.7
4: C5-N6-C7-C8 -127° | 3.4
5: C5-N6-C7-C8 -133° | 10.7